Reaction thermochemistry, calculated (isolated molecules, 298.15 K, machine-learned potential, ±0.8 kcal/mol)

reaction	reaction enthalpy (kcal/mol)
C=CC(N)OC(=O)CC(F)F + hydrogen bromide, Br ⇌ CC(Br)C(N)OC(=O)CC(F)F	-19.1
C=CC(NC(C)=O)OC(=O)CC#CC + hydrogen bromide, Br ⇌ CC#CCC(=O)OC(NC(C)=O)C(C)Br	-21.6
C=CC(NC(C)=O)OC(=O)Cc1ccco1 + hydrogen bromide, Br ⇌ CC(=O)NC(OC(=O)Cc1ccco1)C(C)Br	-21.8